Electron affinities of radicals (computed, isolated molecules, 298.15 K, from a machine-learned potential, ±2 kJ/mol)

radical: anion | electron affinity (kJ/mol)
[CH2]C(=O)OCC=CSC: [CH2-]C(=O)OCC=CSC | 180.8
CC(C)C[N]CO: CC(C)C[N-]CO | 126.4
CC(C)CNC[O]: CC(C)CNC[O-] | 197.5
COc1cnc([NH])nc1: COc1cnc([NH-])nc1 | 202.0
C=C[C](C(C)C)S(C)=O: C=C[C-](C(C)C)S(C)=O | 149.1
[CH2]S(=O)C(C=C)C(C)C: C=CC(C(C)C)S([CH2-])=O | 176.9